Calculated deprotonation enthalpies (isolated molecules, 298.15 K, from a machine-learned potential, ±0.02 eV):

O=[N+]([O-])C1CCN(S)C1:

ion formed: atom, deprotonation enthalpy (eV)
O=[N+]([O-])C1CCN([S-])C1: S, 14.865
O=[N+]([O-])[C-]1CCN(S)C1: C, 15.128

C=CCC(C)C(=O)O:

C=CCC(C)C(=O)[O-]: O, 14.861
C=CC[C-](C)C(=O)O: C, 15.892

OB(O)C=CC=NBr:

[O-]B(O)C=CC=NBr: O, 14.816